Conformers, calculated (gas phase, atoms numbered as in the SMILES, hydrogens last, ±0.1 kcal/mol)

COc1ccc([C@H](C=O)/C=C\SC)cc1

conformer: shape | relative energy (kcal/mol)
1: C1-O2-C3-C4 180°; C5-C6-C7-C8 60°; C6-C7-C8-O9 -118°; C6-C7-C10-C11 -84°; C10-C11-S12-C13 -153° | 0.00
2: C1-O2-C3-C4 -1°; C5-C6-C7-C8 -125°; C6-C7-C8-O9 -117°; C6-C7-C10-C11 -85°; C10-C11-S12-C13 -154° | 0.01
3: C1-O2-C3-C4 0°; C5-C6-C7-C8 54°; C6-C7-C8-O9 -117°; C6-C7-C10-C11 -87°; C10-C11-S12-C13 -152° | 0.09

COc1ccc([C@H](C=O)/C=C\c2ccco2)cc1

1: C1-O2-C3-C4 0°; C5-C6-C7-C8 51°; C6-C7-C8-O9 -115°; C6-C7-C10-C11 -97°; C10-C11-C12-C13 -179° | 0.00
2: C1-O2-C3-C4 0°; C5-C6-C7-C8 -128°; C6-C7-C8-O9 -116°; C6-C7-C10-C11 -94°; C10-C11-C12-C13 180° | 0.02
3: C1-O2-C3-C4 0°; C5-C6-C7-C8 -130°; C6-C7-C8-O9 -115°; C6-C7-C10-C11 -96°; C10-C11-C12-C13 -180° | 0.04
4: C1-O2-C3-C4 -179°; C5-C6-C7-C8 61°; C6-C7-C8-O9 -113°; C6-C7-C10-C11 -163°; C10-C11-C12-C13 178° | 0.71

COc1ccc(/C=C/[C@H](C=O)C(F)F)cc1

1: C1-O2-C3-C4 0°; C5-C6-C7-C8 -173°; C7-C8-C9-C10 28°; C8-C9-C10-O11 -105°; C8-C9-C12-F13 -170° | 0.00
2: C1-O2-C3-C4 -180°; C5-C6-C7-C8 3°; C7-C8-C9-C10 -109°; C8-C9-C10-O11 -132°; C8-C9-C12-F13 -68° | 0.08
3: C1-O2-C3-C4 1°; C5-C6-C7-C8 -12°; C7-C8-C9-C10 27°; C8-C9-C10-O11 -105°; C8-C9-C12-F13 -53° | 0.20
4: C1-O2-C3-C4 -178°; C5-C6-C7-C8 173°; C7-C8-C9-C10 -108°; C8-C9-C10-O11 -130°; C8-C9-C12-F13 49° | 0.24
5: C1-O2-C3-C4 0°; C5-C6-C7-C8 -15°; C7-C8-C9-C10 -131°; C8-C9-C10-O11 6°; C8-C9-C12-F13 -176° | 0.63

COc1ccc(/C=C\[C@H](C=O)C(N)=O)cc1

1: C1-O2-C3-C4 -178°; C5-C6-C7-C8 -41°; C7-C8-C9-C10 -122°; C8-C9-C10-O11 -96°; C8-C9-C12-N13 87°; hydrogen bond N13-H···O11 1.99 Å | 0.00
2: C1-O2-C3-C4 -179°; C5-C6-C7-C8 -143°; C7-C8-C9-C10 -104°; C8-C9-C10-O11 111°; C8-C9-C12-N13 -119° | 0.82
3: C1-O2-C3-C4 179°; C5-C6-C7-C8 -131°; C7-C8-C9-C10 40°; C8-C9-C10-O11 -164°; C8-C9-C12-N13 169°; hydrogen bond N13-H···O11 1.96 Å | 1.54
4: C1-O2-C3-C4 179°; C5-C6-C7-C8 47°; C7-C8-C9-C10 41°; C8-C9-C10-O11 -165°; C8-C9-C12-N13 170°; hydrogen bond N13-H···O11 1.96 Å | 1.87
5: C1-O2-C3-C4 0°; C5-C6-C7-C8 -123°; C7-C8-C9-C10 -147°; C8-C9-C10-O11 11°; C8-C9-C12-N13 -75° | 2.41

COc1ccc(/C=C/[C@H](C=O)CF)cc1

1: C1-O2-C3-C4 0°; C5-C6-C7-C8 178°; C7-C8-C9-C10 -111°; C8-C9-C10-O11 -116°; C8-C9-C12-F13 -65° | 0.00
2: C1-O2-C3-C4 0°; C5-C6-C7-C8 -15°; C7-C8-C9-C10 -110°; C8-C9-C10-O11 -116°; C8-C9-C12-F13 -65° | 0.19
3: C1-O2-C3-C4 1°; C5-C6-C7-C8 -172°; C7-C8-C9-C10 -103°; C8-C9-C10-O11 -143°; C8-C9-C12-F13 54° | 0.48
4: C1-O2-C3-C4 0°; C5-C6-C7-C8 11°; C7-C8-C9-C10 -104°; C8-C9-C10-O11 -143°; C8-C9-C12-F13 54° | 0.62
5: C1-O2-C3-C4 -178°; C5-C6-C7-C8 -171°; C7-C8-C9-C10 26°; C8-C9-C10-O11 -120°; C8-C9-C12-F13 -61° | 0.73

COc1ccc(/C=C\[C@H](C=O)CF)cc1

1: C1-O2-C3-C4 178°; C5-C6-C7-C8 135°; C7-C8-C9-C10 -119°; C8-C9-C10-O11 -120°; C8-C9-C12-F13 -66° | 0.00
2: C1-O2-C3-C4 -1°; C5-C6-C7-C8 136°; C7-C8-C9-C10 -119°; C8-C9-C10-O11 -119°; C8-C9-C12-F13 -65° | 0.14
3: C1-O2-C3-C4 -1°; C5-C6-C7-C8 35°; C7-C8-C9-C10 -101°; C8-C9-C10-O11 117°; C8-C9-C12-F13 60° | 0.21
4: C1-O2-C3-C4 -1°; C5-C6-C7-C8 -135°; C7-C8-C9-C10 -104°; C8-C9-C10-O11 21°; C8-C9-C12-F13 64° | 0.97